**Tautomers (calculated, gas phase, 298.15 K, from a machine-learned potential, ±1.5 kJ/mol)**

tautomer A: tautomer B | ΔH (A to B) (kJ/mol) | ΔG (A to B) (kJ/mol)
- COC(=O)C1CS1: COC(O)=C1CS1 | 150 | 147
- NC(=O)C1CS1: NC(O)=C1CS1 | 142 | 139
- NC(=O)C1CS1: N=C(O)C1CS1 | 53 | 54
- O=C(O)C1CS1: OC(O)=C1CS1 | 146 | 140
- O=C(O)CC1CS1: OC(O)=CC1CS1 | 87 | 90
- O=CC1CS1: OC=C1CS1 | 74 | 73
- O=[N+]([O-])C1CS1: [O-][N+](O)=C1CS1 | 106 | 103
- CC(=O)C1CSCS1: C=C(O)C1CSCS1 | 43 | 46
- CC(=O)C1CSCS1: CC(O)=C1CSCS1 | 31 | 31
- CC(=O)OC1CSCS1: C=C(O)OC1CSCS1 | 111 | 114
- COC(=O)C1CSCS1: COC(O)=C1CSCS1 | 96 | 94
- NC(=O)C1CSCS1: N=C(O)C1CSCS1 | 55 | 56
- NC(=O)C1CSCS1: NC(O)=C1CSCS1 | 96 | 94
- O=CC1CSCS1: OC=C1CSCS1 | 24 | 23
- C#CCC1NC1C(N)=O: C#CCC1NC1C(=N)O | 52 | 54
- C#CCC1NC1C(N)=O: C#CCC1NC1=C(N)O | 165 | 161